Relaxed molecules, computed positions (nm). Atoms in the order of the SMILES, hydrogens last

| atom | x (nm) | y (nm) | z (nm) |
| --- | --- | --- | --- |
| O1 | 0.0198 | -0.1237 | 0.4440 |
| C2 | -0.0004 | -0.1190 | 0.3261 |
| N3 | -0.0966 | -0.0589 | 0.2489 |
| C4 | -0.0575 | -0.1218 | 0.1226 |
| C5 | -0.0322 | -0.0299 | 0.0070 |
| C6 | -0.0461 | -0.0780 | -0.1231 |
| C7 | -0.0182 | 0.0032 | -0.2322 |
| C8 | 0.0228 | 0.1334 | -0.2084 |
| N9 | 0.0516 | 0.2205 | -0.3231 |
| O10 | 0.0840 | 0.3359 | -0.2996 |
| O11 | 0.0413 | 0.1720 | -0.4347 |
| C12 | 0.0371 | 0.1846 | -0.0804 |
| C13 | 0.0094 | 0.1017 | 0.0275 |
| C14 | 0.0664 | -0.1765 | 0.1992 |
| F15 | 0.0809 | -0.3119 | 0.1973 |
| H16 | -0.1818 | -0.0121 | 0.2752 |
| H17 | -0.1226 | -0.2043 | 0.0933 |
| H18 | -0.0791 | -0.1798 | -0.1394 |
| H19 | -0.0284 | -0.0321 | -0.3336 |
| H20 | 0.0690 | 0.2867 | -0.0669 |
| H21 | 0.0196 | 0.1395 | 0.1282 |
| H22 | 0.1606 | -0.1293 | 0.1718 |

Bonds of each atom but hydrogen, with their lengths:
O1: C2 0.1197
C2: O1 0.1197, N3 0.1372, C14 0.1545
N3: C2 0.1372, C4 0.1464, H16 0.1007
C4: N3 0.1464, C5 0.1498, C14 0.1556, H17 0.1091
C5: C4 0.1498, C6 0.1394, C13 0.1395
C6: C5 0.1394, C7 0.1388, H18 0.1082
C7: C6 0.1388, C8 0.1386, H19 0.1079
C8: C7 0.1386, N9 0.1469, C12 0.1386
N9: C8 0.1469, O10 0.1221, O11 0.1221
O10: N9 0.1221
O11: N9 0.1221
C12: C8 0.1386, C13 0.1389, H20 0.1078
C13: C5 0.1395, C12 0.1389, H21 0.1080
C14: C2 0.1545, C4 0.1556, F15 0.1362, H22 0.1089
F15: C14 0.1362

Double bonds: O1=C2, N9=O10
Aromatic bonds: C5:C6, C5:C13, C6:C7, C7:C8, C8:C12, C12:C13

C4 [C@@H]: H17, C5, C14 clockwise seen from N3

SMILES: O=C1N[C@@H](c2ccc([N+](=O)[O-])cc2)[C@@H]1F

| atom | x (nm) | y (nm) | z (nm) |
| --- | --- | --- | --- |
| C1 | 0.2129 | -0.1190 | -0.0430 |
| C2 | 0.0905 | -0.0348 | -0.0663 |
| Br3 | -0.0283 | -0.1248 | -0.1944 |
| O4 | 0.0253 | -0.0180 | 0.0576 |
| S5 | -0.0638 | 0.1131 | 0.0836 |
| C6 | -0.2256 | 0.0550 | 0.0480 |
| O7 | -0.0532 | 0.1368 | 0.2228 |
| O8 | -0.0268 | 0.2120 | -0.0120 |
| H9 | 0.2788 | -0.0664 | 0.0258 |
| H10 | 0.2645 | -0.1358 | -0.1372 |
| H11 | 0.1849 | -0.2147 | 0.0002 |
| H12 | 0.1109 | 0.0617 | -0.1112 |
| H13 | -0.2461 | -0.0298 | 0.1127 |
| H14 | -0.2929 | 0.1374 | 0.0700 |
| H15 | -0.2307 | 0.0272 | -0.0567 |

Bonds of each atom but hydrogen, with their lengths:
C1: C2 0.1504, H9 0.1088, H10 0.1087, H11 0.1087
C2: C1 0.1504, Br3 0.1965, O4 0.1410, H12 0.1084
Br3: C2 0.1965
O4: C2 0.1410, S5 0.1606
S5: O4 0.1606, C6 0.1756, O7 0.1416, O8 0.1424
C6: S5 0.1756, H13 0.1086, H14 0.1086, H15 0.1084
O7: S5 0.1416
O8: S5 0.1424

Double bonds: S5=O7, S5=O8

C2 [C@@H]: H12, Br3, O4 clockwise seen from C1

SMILES: C[C@@H](Br)OS(C)(=O)=O

| atom | x (nm) | y (nm) | z (nm) |
| --- | --- | --- | --- |
| C1 | -0.1455 | 0.0682 | -0.2244 |
| S2 | -0.2183 | 0.1679 | -0.0927 |
| O3 | -0.2885 | 0.0765 | 0.0008 |
| C4 | -0.0525 | 0.2106 | -0.0193 |
| O5 | 0.0208 | 0.2817 | -0.0822 |
| C6 | -0.0247 | 0.1495 | 0.1156 |
| C7 | 0.0383 | 0.0137 | 0.0936 |
| C8 | 0.1739 | 0.0046 | 0.0623 |
| C9 | 0.2334 | -0.1187 | 0.0386 |
| C10 | 0.1545 | -0.2321 | 0.0460 |
| F11 | 0.2112 | -0.3517 | 0.0233 |
| C12 | 0.0197 | -0.2267 | 0.0759 |
| C13 | -0.0384 | -0.1025 | 0.0995 |
| H14 | -0.0952 | -0.0175 | -0.1800 |
| H15 | -0.2276 | 0.0361 | -0.2879 |
| H16 | -0.0762 | 0.1310 | -0.2800 |
| H17 | 0.0433 | 0.2162 | 0.1682 |
| H18 | -0.1179 | 0.1391 | 0.1707 |
| H19 | 0.2336 | 0.0947 | 0.0564 |
| H20 | 0.3383 | -0.1276 | 0.0150 |
| H21 | -0.0379 | -0.3179 | 0.0804 |
| H22 | -0.1442 | -0.0952 | 0.1204 |

Bonds of each atom but hydrogen, with their lengths:
C1: S2 0.1805, H14 0.1088, H15 0.1086, H16 0.1088
S2: C1 0.1805, O3 0.1484, C4 0.1863
O3: S2 0.1484
C4: S2 0.1863, O5 0.1199, C6 0.1507
O5: C4 0.1199
C6: C4 0.1507, C7 0.1513, H17 0.1088, H18 0.1088
C7: C6 0.1513, C8 0.1395, C13 0.1394
C8: C7 0.1395, C9 0.1389, H19 0.1082
C9: C8 0.1389, C10 0.1383, H20 0.1079
C10: C9 0.1383, F11 0.1343, C12 0.1382
F11: C10 0.1343
C12: C10 0.1382, C13 0.1391, H21 0.1080
C13: C7 0.1394, C12 0.1391, H22 0.1081

Double bonds: S2=O3, C4=O5
Aromatic bonds: C7:C8, C7:C13, C8:C9, C9:C10, C10:C12, C12:C13

SMILES: C[S@@](=O)C(=O)Cc1ccc(F)cc1

| atom | x (nm) | y (nm) | z (nm) |
| --- | --- | --- | --- |
| C1 | 0.1915 | -0.1729 | -0.0515 |
| C2 | 0.1649 | -0.1227 | 0.0690 |
| C3 | 0.0270 | -0.0948 | 0.1207 |
| C4 | 0.0024 | 0.0547 | 0.1315 |
| C5 | -0.0115 | 0.1275 | -0.0024 |
| C6 | -0.1267 | 0.0783 | -0.0851 |
| C7 | -0.1240 | 0.0873 | -0.2309 |
| O8 | -0.1030 | -0.0381 | -0.1654 |
| N9 | -0.1188 | 0.0927 | 0.2109 |
| O10 | -0.1829 | -0.0004 | 0.2530 |
| H11 | 0.2933 | -0.1906 | -0.0833 |
| H12 | 0.1118 | -0.1965 | -0.1207 |
| H13 | 0.2470 | -0.0983 | 0.1356 |
| H14 | -0.0477 | -0.1403 | 0.0556 |
| H15 | 0.0146 | -0.1391 | 0.2197 |
| H16 | 0.0833 | 0.1031 | 0.1873 |
| H17 | -0.0250 | 0.2341 | 0.0170 |
| H18 | 0.0807 | 0.1147 | -0.0590 |
| H19 | -0.2240 | 0.0779 | -0.0370 |
| H20 | -0.2168 | 0.0950 | -0.2860 |
| H21 | -0.0362 | 0.1285 | -0.2791 |

Bonds of each atom but hydrogen, with their lengths:
C1: C2 0.1332, H11 0.1081, H12 0.1082
C2: C1 0.1332, C3 0.1499, H13 0.1085
C3: C2 0.1499, C4 0.1519, H14 0.1090, H15 0.1092
C4: C3 0.1519, C5 0.1530, N9 0.1498, H16 0.1095
C5: C4 0.1530, C6 0.1501, H17 0.1092, H18 0.1089
C6: C5 0.1501, C7 0.1461, O8 0.1434, H19 0.1085
C7: C6 0.1461, O8 0.1430, H20 0.1082, H21 0.1083
O8: C6 0.1434, C7 0.1430
N9: C4 0.1498, O10 0.1206
O10: N9 0.1206

Double bonds: C1=C2, N9=O10

C4 [C@@H]: H16, C5, N9 clockwise seen from C3

SMILES: C=CC[C@@H](C[C@H]1CO1)N=O

| atom | x (nm) | y (nm) | z (nm) |
| --- | --- | --- | --- |
| C1 | 0.0943 | 0.1974 | 0.0237 |
| C2 | 0.0026 | 0.1216 | -0.0388 |
| C3 | 0.0110 | -0.0250 | -0.0362 |
| C4 | 0.0439 | -0.0989 | 0.0703 |
| C5 | 0.0486 | -0.2471 | 0.0590 |
| N6 | 0.0898 | -0.3113 | 0.1717 |
| O7 | 0.0168 | -0.3074 | -0.0419 |
| B8 | -0.1146 | 0.1901 | -0.1177 |
| O9 | -0.1182 | 0.3258 | -0.1250 |
| O10 | -0.2142 | 0.1197 | -0.1792 |
| H11 | 0.0868 | 0.3052 | 0.0220 |
| H12 | 0.1791 | 0.1536 | 0.0748 |
| H13 | -0.0132 | -0.0802 | -0.1267 |
| H14 | 0.0662 | -0.0526 | 0.1656 |
| H15 | 0.1003 | -0.4110 | 0.1681 |
| H16 | 0.1238 | -0.2612 | 0.2514 |
| H17 | -0.1946 | 0.3565 | -0.1741 |
| H18 | -0.2084 | 0.0249 | -0.1673 |

Bonds of each atom but hydrogen, with their lengths:
C1: C2 0.1344, H11 0.1081, H12 0.1083
C2: C1 0.1344, C3 0.1469, B8 0.1570
C3: C2 0.1469, C4 0.1337, H13 0.1087
C4: C3 0.1337, C5 0.1487, H14 0.1083
C5: C4 0.1487, N6 0.1361, O7 0.1218
N6: C5 0.1361, H15 0.1003, H16 0.1001
O7: C5 0.1218
B8: C2 0.1570, O9 0.1359, O10 0.1366
O9: B8 0.1359, H17 0.0959
O10: B8 0.1366, H18 0.0957

Double bonds: C1=C2, C3=C4, C5=O7

C3=C4 E: C2 and C5 on opposite sides

SMILES: C=C(/C=C/C(N)=O)B(O)O

| atom | x (nm) | y (nm) | z (nm) |
| --- | --- | --- | --- |
| C1 | -0.0951 | 0.0498 | -0.2809 |
| C2 | 0.0025 | 0.0299 | -0.1657 |
| C3 | 0.0886 | -0.0938 | -0.1874 |
| C4 | -0.0742 | 0.0209 | -0.0354 |
| O5 | 0.0163 | 0.0153 | 0.0730 |
| C6 | -0.0493 | 0.0045 | 0.1987 |
| B7 | 0.0617 | 0.0040 | 0.3110 |
| O8 | 0.0249 | -0.0085 | 0.4412 |
| O9 | 0.1926 | 0.0165 | 0.2773 |
| H10 | -0.0419 | 0.0586 | -0.3756 |
| H11 | -0.1553 | 0.1396 | -0.2673 |
| H12 | -0.1628 | -0.0354 | -0.2886 |
| H13 | 0.0677 | 0.1175 | -0.1590 |
| H14 | 0.1465 | -0.0851 | -0.2794 |
| H15 | 0.0257 | -0.1826 | -0.1956 |
| H16 | 0.1575 | -0.1089 | -0.1046 |
| H17 | -0.1375 | -0.0689 | -0.0353 |
| H18 | -0.1399 | 0.1080 | -0.0236 |
| H19 | -0.1187 | 0.0884 | 0.2129 |
| H20 | -0.1100 | -0.0868 | 0.2024 |
| H21 | 0.1008 | -0.0070 | 0.5000 |
| H22 | 0.2000 | 0.0243 | 0.1816 |

Bonds of each atom but hydrogen, with their lengths:
C1: C2 0.1523, H10 0.1090, H11 0.1090, H12 0.1091
C2: C1 0.1523, C3 0.1523, C4 0.1515, H13 0.1094
C3: C2 0.1523, H14 0.1091, H15 0.1091, H16 0.1088
C4: C2 0.1515, O5 0.1413, H17 0.1099, H18 0.1097
O5: C4 0.1413, C6 0.1422
C6: O5 0.1422, B7 0.1579, H19 0.1098, H20 0.1097
B7: C6 0.1579, O8 0.1359, O9 0.1357
O8: B7 0.1359, H21 0.0960
O9: B7 0.1357, H22 0.0963

SMILES: CC(C)COCB(O)O

| atom | x (nm) | y (nm) | z (nm) |
| --- | --- | --- | --- |
| C1 | -0.1149 | -0.2949 | -0.1768 |
| C2 | -0.0387 | -0.2449 | -0.0800 |
| C3 | -0.0038 | -0.0999 | -0.0673 |
| O4 | -0.0623 | -0.0286 | -0.1740 |
| N5 | -0.0469 | -0.0523 | 0.0619 |
| C6 | -0.0092 | 0.0700 | 0.1087 |
| C7 | 0.0868 | 0.1496 | 0.0568 |
| C8 | 0.1228 | 0.2765 | 0.1181 |
| O9 | 0.2079 | 0.3514 | 0.0762 |
| O10 | 0.0508 | 0.3064 | 0.2294 |
| H11 | -0.1368 | -0.4006 | -0.1804 |
| H12 | -0.1558 | -0.2313 | -0.2537 |
| H13 | 0.0032 | -0.3086 | -0.0031 |
| H14 | 0.1050 | -0.0886 | -0.0702 |
| H15 | -0.0390 | 0.0641 | -0.1641 |
| H16 | -0.1357 | -0.0870 | 0.0937 |
| H17 | -0.0619 | 0.1028 | 0.1972 |
| H18 | 0.1442 | 0.1241 | -0.0310 |
| H19 | 0.0843 | 0.3919 | 0.2587 |

Bonds of each atom but hydrogen, with their lengths:
C1: C2 0.1330, H11 0.1080, H12 0.1078
C2: C1 0.1330, C3 0.1497, H13 0.1083
C3: C2 0.1497, O4 0.1410, N5 0.1443, H14 0.1094
O4: C3 0.1410, H15 0.0961
N5: C3 0.1443, C6 0.1363, H16 0.1005
C6: N5 0.1363, C7 0.1351, H17 0.1081
C7: C6 0.1351, C8 0.1455, H18 0.1080
C8: C7 0.1455, O9 0.1209, O10 0.1359
O9: C8 0.1209
O10: C8 0.1359, H19 0.0964

Double bonds: C1=C2, C6=C7, C8=O9

C3 [C@@H]: H14, O4, N5 clockwise seen from C2
C6=C7 E: N5 and C8 on opposite sides

SMILES: C=C[C@@H](O)N/C=C/C(=O)O

| atom | x (nm) | y (nm) | z (nm) |
| --- | --- | --- | --- |
| O1 | -0.2825 | 0.0972 | -0.1748 |
| C2 | -0.1690 | 0.0646 | -0.1508 |
| N3 | -0.0660 | 0.0645 | -0.2427 |
| C4 | 0.0567 | 0.0238 | -0.1933 |
| O5 | 0.1595 | 0.0221 | -0.2553 |
| C6 | 0.0339 | -0.0213 | -0.0489 |
| C7 | 0.1404 | 0.0243 | 0.0451 |
| C8 | 0.2415 | -0.0506 | 0.0983 |
| C9 | 0.3291 | 0.0251 | 0.1808 |
| C10 | 0.2929 | 0.1564 | 0.1881 |
| S11 | 0.1526 | 0.1886 | 0.0954 |
| C12 | -0.1103 | 0.0228 | -0.0166 |
| C13 | -0.1861 | -0.0862 | 0.0541 |
| C14 | -0.3250 | -0.1221 | 0.0271 |
| O15 | -0.2164 | -0.2003 | -0.0259 |
| H16 | -0.0791 | 0.0939 | -0.3382 |
| H17 | 0.0372 | -0.1305 | -0.0528 |
| H18 | 0.2527 | -0.1561 | 0.0780 |
| H19 | 0.4145 | -0.0160 | 0.2321 |
| H20 | 0.3402 | 0.2357 | 0.2435 |
| H21 | -0.1097 | 0.1122 | 0.0464 |
| H22 | -0.1453 | -0.1107 | 0.1517 |
| H23 | -0.3806 | -0.0661 | -0.0464 |
| H24 | -0.3814 | -0.1715 | 0.1051 |

Bonds of each atom but hydrogen, with their lengths:
O1: C2 0.1205
C2: O1 0.1205, N3 0.1380, C12 0.1523
N3: C2 0.1380, C4 0.1384, H16 0.1008
C4: N3 0.1384, O5 0.1201, C6 0.1530
O5: C4 0.1201
C6: C4 0.1530, C7 0.1492, C12 0.1542, H17 0.1093
C7: C6 0.1492, C8 0.1366, S11 0.1723
C8: C7 0.1366, C9 0.1422, H18 0.1080
C9: C8 0.1422, C10 0.1364, H19 0.1078
C10: C9 0.1364, S11 0.1712, H20 0.1077
S11: C7 0.1723, C10 0.1712
C12: C2 0.1523, C6 0.1542, C13 0.1504, H21 0.1094
C13: C12 0.1504, C14 0.1460, O15 0.1426, H22 0.1086
C14: C13 0.1460, O15 0.1439, H23 0.1078, H24 0.1082
O15: C13 0.1426, C14 0.1439

Double bonds: O1=C2, C4=O5
Aromatic bonds: C7:C8, C7:S11, C8:C9, C9:C10, C10:S11

C6 [C@@H]: H17, C7, C12 clockwise seen from C4

SMILES: O=C1NC(=O)[C@@H](c2cccs2)[C@@H]1[C@H]1CO1